**Computed vibrations (isolated molecules, harmonic)**

COCc1cccc(CCO)c1, C10H14O2:

Frequencies (harmonic, cm-1): 22, 32, 82, 98, 137, 169, 217, 234, 270, 338, 354, 398, 431, 433, 472, 513, 587, 654, 717, 737, 802, 872, 902, 922, 934, 957, 974, 996, 1016, 1023, 1061, 1093, 1117, 1146, 1175, 1185, 1187, 1200, 1223, 1226, 1271, 1301, 1336, 1343, 1366, 1387, 1398, 1424, 1473, 1482, 1486, 1497, 1501, 1515, 1516, 1525, 1637, 1657, 2996, 3000, 3010, 3046, 3057, 3091, 3099, 3107, 3143, 3166, 3172, 3179, 3200, 3812
Zero-point energy: 587 kJ/mol
Entropy at 298.15 K (vibrations below 60 cm^-1 counted as 60): 456.6 J/(mol K)
Rotational constants (GHz): 1.345, 0.594, 0.490

CC(=O)NC(=O)CC(=O)CC(=O)O, C7H9NO5:

Frequencies (harmonic, cm-1): 31, 48, 64, 83, 92, 105, 125, 142, 231, 239, 311, 356, 400, 416, 438, 531, 562, 575, 602, 648, 650, 688, 781, 817, 842, 863, 907, 945, 976, 1014, 1020, 1064, 1100, 1164, 1233, 1250, 1276, 1309, 1345, 1393, 1405, 1430, 1446, 1458, 1472, 1494, 1513, 1753, 1775, 1796, 1840, 3050, 3055, 3069, 3118, 3130, 3132, 3178, 3519, 3604
Zero-point energy: 436 kJ/mol
Entropy at 298.15 K (vibrations below 60 cm^-1 counted as 60): 488.4 J/(mol K)
Rotational constants (GHz): 1.354, 0.457, 0.393

CC(=O)CNS(=O)(=O)c1cccc(C)c1, C10H13NO3S:

Frequencies (harmonic, cm-1): 22, 26, 35, 54, 79, 104, 122, 160, 207, 229, 231, 299, 303, 330, 366, 420, 439, 452, 485, 504, 527, 574, 588, 619, 664, 703, 718, 801, 813, 831, 882, 908, 922, 942, 994, 1002, 1013, 1018, 1067, 1089, 1110, 1124, 1145, 1185, 1200, 1212, 1253, 1256, 1313, 1341, 1353, 1397, 1404, 1420, 1448, 1462, 1472, 1486, 1489, 1497, 1502, 1518, 1626, 1650, 1781, 3038, 3043, 3043, 3103, 3112, 3115, 3134, 3166, 3176, 3191, 3196, 3212, 3518
Zero-point energy: 582 kJ/mol
Entropy at 298.15 K (vibrations below 60 cm^-1 counted as 60): 523.5 J/(mol K)
Rotational constants (GHz): 0.661, 0.504, 0.394